## Calculated conformers (gas phase, atoms numbered as in the SMILES, hydrogens last, from a machine-learned potential, ±0.4 kJ/mol)

### O=S(=O)(N[C@@H]1CC[C@@H]2CCN[C@H]2CC1)c1cccc2ccccc12

conformer,shape,ΔE (kJ/mol)
1,O1-S2-N4-C5 177°; S2-N4-C5-C6 -100°; O1-S2-C15-C16 139°,0.00
2,O1-S2-N4-C5 -38°; S2-N4-C5-C6 -151°; O1-S2-C15-C16 2°,3.66
3,O1-S2-N4-C5 -25°; S2-N4-C5-C6 -84°; O1-S2-C15-C16 -3°,9.20
4,O1-S2-N4-C5 -35°; S2-N4-C5-C6 -132°; O1-S2-C15-C16 1°,10.47
5,O1-S2-N4-C5 24°; S2-N4-C5-C6 -163°; O1-S2-C15-C16 3°,12.04

### O=S(=O)(N[C@@H]1CC[C@@H]2CCNC[C@@H]2S1)[C@H]1CCNC1

conformer,shape,ΔE (kJ/mol)
1,O1-S2-N4-C5 -12°; S2-N4-C5-C6 -72°; O1-S2-C15-C16 -179°; N4 on C5 axial; C9 on C8 equatorial; C12 on C13 axial; C7 on C8 axial; S14 on C13 equatorial,0.00
2,O1-S2-N4-C5 142°; S2-N4-C5-C6 -155°; O1-S2-C15-C16 -67°; N4 on C5 axial; C9 on C8 equatorial; C12 on C13 axial; C7 on C8 axial; S14 on C13 equatorial,2.13
3,O1-S2-N4-C5 -175°; S2-N4-C5-C6 -67°; O1-S2-C15-C16 59°; N4 on C5 axial; C9 on C8 equatorial; C12 on C13 axial; C7 on C8 axial; S14 on C13 equatorial,3.54
4,O1-S2-N4-C5 6°; S2-N4-C5-C6 -100°; O1-S2-C15-C16 -50°; N4 on C5 equatorial; C9 on C8 axial; C12 on C13 equatorial; C7 on C8 equatorial; S14 on C13 axial,4.16
5,O1-S2-N4-C5 -144°; S2-N4-C5-C6 -142°; O1-S2-C15-C16 -46°; N4 on C5 equatorial; C9 on C8 axial; C12 on C13 equatorial; C7 on C8 equatorial; S14 on C13 axial,9.39

### O=S(=O)(N[C@@H]1CC[C@@H]2CCNC[C@H]2S1)[C@@H]1CCNC1

conformer,shape,ΔE (kJ/mol)
1,O1-S2-N4-C5 -116°; S2-N4-C5-C6 -83°; O1-S2-C15-C16 177°; N4 on C5 axial; C9 on C8 equatorial; C12 on C13 equatorial; C7 on C8 equatorial; S14 on C13 equatorial,0.00
2,O1-S2-N4-C5 48°; S2-N4-C5-C6 -147°; O1-S2-C15-C16 180°,11.18
3,O1-S2-N4-C5 6°; S2-N4-C5-C6 -93°; O1-S2-C15-C16 -62°,14.38
4,O1-S2-N4-C5 136°; S2-N4-C5-C6 -81°; O1-S2-C15-C16 -72°,15.77
5,O1-S2-N4-C5 151°; S2-N4-C5-C6 -86°; O1-S2-C15-C16 44°,16.05

### O=S(=O)(N[C@@H]1CC[C@@H]2CCNC[C@H]2S1)[C@H]1CCNC1

conformer,shape,ΔE (kJ/mol)
1,O1-S2-N4-C5 21°; S2-N4-C5-C6 -153°; O1-S2-C15-C16 71°; N4 on C5 axial; C9 on C8 equatorial; C12 on C13 equatorial; C7 on C8 equatorial; S14 on C13 equatorial,0.00
2,O1-S2-N4-C5 9°; S2-N4-C5-C6 -117°; O1-S2-C15-C16 -170°; N4 on C5 axial; C9 on C8 equatorial; C12 on C13 equatorial; C7 on C8 equatorial; S14 on C13 equatorial,3.44
3,O1-S2-N4-C5 0°; S2-N4-C5-C6 -83°; O1-S2-C15-C16 -50°; N4 on C5 axial; C9 on C8 equatorial; C12 on C13 equatorial; C7 on C8 equatorial; S14 on C13 equatorial,8.22
4,O1-S2-N4-C5 -135°; S2-N4-C5-C6 -147°; O1-S2-C15-C16 -167°; N4 on C5 axial; C9 on C8 equatorial; C12 on C13 equatorial; C7 on C8 equatorial; S14 on C13 equatorial,10.21
5,O1-S2-N4-C5 21°; S2-N4-C5-C6 -88°; O1-S2-C15-C16 61°,16.00

### O=S(=O)(N[C@@H]1CC[C@@H]2NCC[C@@H]21)[C@@H]1CCCN1

conformer,shape,ΔE (kJ/mol)
1,O1-S2-N4-C5 -153°; S2-N4-C5-C6 -169°; O1-S2-C13-C14 64°,0.00
2,O1-S2-N4-C5 -151°; S2-N4-C5-C6 -169°; O1-S2-C13-C14 61°,0.64
3,O1-S2-N4-C5 147°; S2-N4-C5-C6 -79°; O1-S2-C13-C14 -78°; hydrogen bond N4-H···N9 2.22 Å,0.87
4,O1-S2-N4-C5 -125°; S2-N4-C5-C6 -77°; O1-S2-C13-C14 -56°,9.79

### O=S(=O)(N[C@@H]1CC[C@@H]2NCC[C@@H]21)[C@H]1CCCN1

conformer,shape,ΔE (kJ/mol)
1,O1-S2-N4-C5 -13°; S2-N4-C5-C6 -170°; O1-S2-C13-C14 -54°,0.00
2,O1-S2-N4-C5 147°; S2-N4-C5-C6 -81°; O1-S2-C13-C14 51°; hydrogen bond N4-H···N9 2.20 Å,0.96
3,O1-S2-N4-C5 -13°; S2-N4-C5-C6 -163°; O1-S2-C13-C14 -54°,4.86
4,O1-S2-N4-C5 -135°; S2-N4-C5-C6 -169°; O1-S2-C13-C14 79°,6.04
5,O1-S2-N4-C5 19°; S2-N4-C5-C6 -81°; O1-S2-C13-C14 70°,6.09